## Computed conformers (gas phase, atoms numbered as in the SMILES, hydrogens last, ±0.1 kcal/mol)

### Nc1ccc(C(=O)CCC(=O)C(F)(F)F)cc1

| conformer | shape | relative energy (kcal/mol) |
| --- | --- | --- |
| 1 | H18-N1-C2-C3 24°; C4-C5-C6-O7 180°; C5-C6-C8-C9 -179°; C6-C8-C9-C10 66°; C8-C9-C10-O11 23° | 0.00 |
| 2 | H18-N1-C2-C3 159°; C4-C5-C6-O7 -1°; C5-C6-C8-C9 -180°; C6-C8-C9-C10 -180°; C8-C9-C10-O11 1° | 0.74 |
| 3 | H18-N1-C2-C3 159°; C4-C5-C6-O7 -1°; C5-C6-C8-C9 180°; C6-C8-C9-C10 -176°; C8-C9-C10-O11 67° | 2.02 |

### Nc1ccc(C(=O)CCC(=O)CC(=O)O)cc1

| conformer | shape | relative energy (kcal/mol) |
| --- | --- | --- |
| 1 | H18-N1-C2-C3 -159°; C4-C5-C6-O7 1°; C5-C6-C8-C9 177°; C6-C8-C9-C10 63°; C8-C9-C10-O11 37°; hydrogen bond O15-H···O11 1.73 Å | 0.00 |
| 2 | H18-N1-C2-C3 -24°; C4-C5-C6-O7 176°; C5-C6-C8-C9 -178°; C6-C8-C9-C10 -64°; C8-C9-C10-O11 -43° | 0.86 |
| 3 | H18-N1-C2-C3 24°; C4-C5-C6-O7 -178°; C5-C6-C8-C9 179°; C6-C8-C9-C10 66°; C8-C9-C10-O11 39° | 1.85 |
| 4 | H18-N1-C2-C3 159°; C4-C5-C6-O7 -179°; C5-C6-C8-C9 179°; C6-C8-C9-C10 64°; C8-C9-C10-O11 38° | 1.95 |
| 5 | H18-N1-C2-C3 159°; C4-C5-C6-O7 2°; C5-C6-C8-C9 -180°; C6-C8-C9-C10 -178°; C8-C9-C10-O11 -3°; hydrogen bond O15-H···O11 1.75 Å | 2.21 |

### Nc1ccc(C(=O)CCC(=O)CCO)cc1

| conformer | shape | relative energy (kcal/mol) |
| --- | --- | --- |
| 1 | H17-N1-C2-C3 -159°; C4-C5-C6-O7 179°; C5-C6-C8-C9 180°; C6-C8-C9-C10 -179°; C8-C9-C10-O11 2°; hydrogen bond O14-H···O11 2.13 Å | 0.00 |
| 2 | H17-N1-C2-C3 -24°; C4-C5-C6-O7 0°; C5-C6-C8-C9 180°; C6-C8-C9-C10 -179°; C8-C9-C10-O11 -82°; hydrogen bond O14-H···O11 2.17 Å | 1.46 |
| 3 | H17-N1-C2-C3 24°; C4-C5-C6-O7 0°; C5-C6-C8-C9 -180°; C6-C8-C9-C10 66°; C8-C9-C10-O11 34° | 1.55 |
| 4 | H17-N1-C2-C3 -24°; C4-C5-C6-O7 -13°; C5-C6-C8-C9 116°; C6-C8-C9-C10 -68°; C8-C9-C10-O11 -56°; hydrogen bond O14-H···O11 2.17 Å | 1.58 |
| 5 | H17-N1-C2-C3 -158°; C4-C5-C6-O7 -180°; C5-C6-C8-C9 177°; C6-C8-C9-C10 -67°; C8-C9-C10-O11 -25° | 2.20 |